# Geometry and vibrations (computed, isolated molecules, Å, at the energy minimum)

## C[C@@H](c1cc2ccccc2cn1)C1CC[C@H]2CCC[C@@H]2CC1, C21H27N

Harmonic vibrations (cm^-1): 21, 29, 36, 53, 79, 113, 138, 159, 175, 184, 206, 231, 245, 272, 277, 297, 324, 352, 374, 405, 421, 442, 468, 481, 482, 516, 536, 563, 577, 594, 628, 644, 715, 746, 753, 762, 781, 799, 801, 806, 856, 865, 866, 892, 898, 910, 930, 935, 949, 952, 963, 978, 979, 1000, 1001, 1026, 1027, 1035, 1040, 1058, 1082, 1098, 1107, 1113, 1135, 1141, 1149, 1156, 1165, 1177, 1188, 1206, 1225, 1232, 1247, 1251, 1263, 1274, 1286, 1300, 1301, 1302, 1314, 1321, 1327, 1334, 1343, 1352, 1357, 1360, 1364, 1380, 1395, 1397, 1404, 1405, 1406, 1414, 1422, 1473, 1485, 1487, 1490, 1492, 1494, 1499, 1506, 1508, 1513, 1521, 1532, 1618, 1633, 1676, 2971, 2994, 3004, 3006, 3010, 3012, 3019, 3030, 3033, 3034, 3038, 3048, 3053, 3061, 3067, 3074, 3081, 3090, 3109, 3112, 3129, 3139, 3174, 3177, 3180, 3195, 3208
Zero-point energy: 1144.3 kJ/mol
Entropy at 298.15 K (vibrations below 60 cm^-1 counted as 60): 587.5 J/(mol K)
Rotational constants (GHz): 0.613, 0.131, 0.119

49
C21H27N
C -1.8297 -2.4432 1.1701
C -0.9003 -1.8101 0.1326
C -1.7275 -1.0113 -0.8430
C -1.8302 -1.3516 -2.1687
C -2.6150 -0.5689 -3.0467
C -2.7597 -0.8468 -4.4278
C -3.5323 -0.0332 -5.2168
C -4.1967 1.0883 -4.6684
C -4.0728 1.3766 -3.3338
C -3.2785 0.5529 -2.5026
C -3.1078 0.8042 -1.1182
N -2.3742 0.0716 -0.3167
C 0.1934 -0.9292 0.7688
C 0.9254 -1.6975 1.8765
C 2.2489 -1.0973 2.3594
C 2.2859 0.4231 2.4617
C 3.3763 0.9353 3.4079
C 3.6673 2.3868 2.9715
C 2.9843 2.5456 1.5967
C 2.6518 1.1227 1.1484
C 1.6314 1.0491 0.0264
C 1.1357 -0.3592 -0.3018
H -2.6275 -2.9980 0.6765
H -2.2879 -1.6662 1.7820
H -1.2933 -3.1308 1.8205
H -0.4047 -2.6090 -0.4301
H -1.3012 -2.2167 -2.5484
H -2.2523 -1.7042 -4.8497
H -3.6373 -0.2487 -6.2709
H -4.8008 1.7159 -5.3077
H -4.5759 2.2319 -2.9021
H -3.6104 1.6585 -0.6752
H -0.3306 -0.0843 1.2257
H 1.1156 -2.7205 1.5344
H 0.2540 -1.7840 2.7325
H 3.0651 -1.4038 1.6983
H 2.4771 -1.5328 3.3356
H 1.3132 0.8006 2.8021
H 4.2668 0.3160 3.2725
H 3.0873 0.8546 4.4554
H 3.2742 3.1059 3.6886
H 4.7397 2.5636 2.9027
H 3.6032 3.0777 0.8745
H 2.0524 3.1069 1.6984
H 3.5778 0.6438 0.8009
H 2.0683 1.5003 -0.8686
H 0.7628 1.6625 0.2891
H 0.6053 -0.3124 -1.2546
H 1.9834 -1.0348 -0.4582

## C[C@@H](c1cc2ccccc2cn1)[C@@H]1CC[C@H]2CCC[C@H]2CC1, C21H27N

Harmonic vibrations (cm^-1): 25, 25, 33, 44, 79, 121, 162, 179, 182, 211, 228, 243, 264, 281, 292, 306, 334, 341, 383, 412, 434, 444, 475, 488, 504, 515, 523, 550, 555, 587, 619, 642, 700, 710, 737, 762, 798, 801, 816, 844, 866, 866, 868, 881, 898, 917, 922, 937, 950, 957, 962, 965, 979, 1000, 1003, 1022, 1028, 1035, 1040, 1056, 1071, 1082, 1092, 1108, 1129, 1141, 1144, 1154, 1166, 1182, 1196, 1205, 1215, 1226, 1238, 1256, 1266, 1279, 1293, 1296, 1305, 1308, 1317, 1327, 1339, 1345, 1349, 1351, 1359, 1366, 1377, 1382, 1383, 1392, 1402, 1407, 1413, 1419, 1420, 1471, 1484, 1486, 1488, 1491, 1494, 1498, 1502, 1509, 1513, 1517, 1531, 1621, 1633, 1676, 3001, 3007, 3008, 3011, 3016, 3020, 3021, 3022, 3024, 3027, 3036, 3041, 3052, 3054, 3058, 3061, 3088, 3091, 3100, 3111, 3123, 3139, 3176, 3180, 3194, 3194, 3207
Zero-point energy: 1145.3 kJ/mol
Entropy at 298.15 K (vibrations below 60 cm^-1 counted as 60): 580.7 J/(mol K)
Rotational constants (GHz): 0.678, 0.119, 0.114

49
C21H27N
C -0.3768 2.0368 2.0715
C 0.7372 1.3637 1.2795
C 1.3045 0.1414 1.9594
C 0.7088 -0.4957 3.0190
C 1.2974 -1.6568 3.5746
C 0.7356 -2.3726 4.6595
C 1.3602 -3.4947 5.1419
C 2.5694 -3.9522 4.5696
C 3.1327 -3.2748 3.5187
C 2.5035 -2.1178 3.0049
C 3.0342 -1.3763 1.9190
N 2.4775 -0.3057 1.4120
C 0.3401 1.0178 -0.1755
C 0.1271 2.2857 -0.9998
C 0.0446 2.0481 -2.5085
C -1.3396 1.6924 -3.0338
C -1.3651 1.5802 -4.5652
C -2.5710 0.6961 -4.8566
C -2.4349 -0.3820 -3.7872
C -1.9842 0.3663 -2.5182
C -1.1280 -0.5215 -1.6222
C -0.8355 0.0456 -0.2329
H -0.6937 2.9539 1.5784
H -0.0356 2.2979 3.0732
H -1.2526 1.3960 2.1719
H 1.5736 2.0656 1.2040
H -0.2148 -0.1224 3.4387
H -0.1896 -2.0241 5.0987
H 0.9261 -4.0387 5.9689
H 3.0454 -4.8380 4.9651
H 4.0581 -3.6146 3.0726
H 3.9653 -1.7030 1.4661
H 1.2098 0.5043 -0.5985
H 0.9633 2.9594 -0.7941
H -0.7783 2.8063 -0.6713
H 0.3591 2.9585 -3.0257
H 0.7644 1.2759 -2.7968
H -2.0070 2.5125 -2.7513
H -1.4026 2.5551 -5.0513
H -0.4560 1.0759 -4.9074
H -2.5850 0.2988 -5.8707
H -3.4929 1.2630 -4.7057
H -1.6518 -1.0851 -4.0861
H -3.3453 -0.9587 -3.6250
H -2.8759 0.6300 -1.9422
H -1.6660 -1.4662 -1.5040
H -0.1899 -0.7726 -2.1273
H -0.6238 -0.7843 0.4463
H -1.7420 0.5305 0.1439

## C[C@@H](c1cc2cccnc2cn1)[C@H]1N[C@H]1C(C)(C)c1nn[nH]n1, C16H19N7

Harmonic vibrations (cm^-1): 21, 38, 49, 69, 74, 103, 122, 146, 177, 186, 200, 211, 247, 256, 265, 277, 305, 324, 337, 350, 358, 397, 426, 449, 454, 468, 481, 532, 542, 568, 590, 627, 634, 674, 715, 732, 743, 790, 797, 798, 803, 816, 851, 890, 903, 912, 956, 960, 966, 970, 972, 989, 995, 1002, 1029, 1034, 1040, 1044, 1059, 1077, 1108, 1129, 1141, 1144, 1176, 1178, 1189, 1192, 1204, 1215, 1248, 1254, 1265, 1273, 1284, 1304, 1318, 1342, 1360, 1361, 1371, 1398, 1402, 1408, 1413, 1436, 1458, 1478, 1483, 1487, 1496, 1499, 1503, 1508, 1510, 1512, 1521, 1546, 1604, 1636, 1664, 3030, 3034, 3054, 3098, 3102, 3118, 3120, 3120, 3125, 3129, 3131, 3153, 3164, 3172, 3184, 3188, 3208, 3524, 3646
Zero-point energy: 903.9 kJ/mol
Entropy at 298.15 K (vibrations below 60 cm^-1 counted as 60): 595.7 J/(mol K)
Rotational constants (GHz): 0.439, 0.248, 0.195

42
C16H19N7
C 2.0899 2.8283 -1.0251
C 1.6828 1.4259 -0.5698
C 0.4070 1.4766 0.2314
C -0.8308 1.2880 -0.3338
C -1.9823 1.3084 0.4822
C -3.2991 1.0916 0.0113
C -4.3242 1.0953 0.9166
C -4.0362 1.3085 2.2875
N -2.8291 1.5126 2.7647
C -1.8064 1.5193 1.8646
C -0.4866 1.7341 2.3354
N 0.5736 1.7208 1.5645
C 1.5784 0.5003 -1.7579
N 2.7317 -0.3711 -2.0412
C 1.4351 -0.9743 -1.7071
C 1.3465 -1.8874 -0.4844
C 1.7344 -3.2927 -0.9697
C 2.2559 -1.4995 0.6780
C -0.0862 -1.9147 -0.0379
N -1.1308 -2.0880 -0.8892
N -2.2167 -2.0554 -0.1598
N -1.8038 -1.8769 1.0771
N -0.4918 -1.7791 1.2190
H 2.1907 3.4920 -0.1681
H 1.3373 3.2461 -1.6960
H 3.0431 2.7924 -1.5523
H 2.4593 1.0504 0.0922
H -0.9333 1.0878 -1.3922
H -3.4730 0.9108 -1.0409
H -5.3462 0.9314 0.6069
H -4.8440 1.3072 3.0092
H -0.3435 1.9125 3.3945
H 1.1104 0.9555 -2.6270
H 2.9023 -0.4303 -3.0373
H 0.8714 -1.3851 -2.5380
H 1.6665 -4.0108 -0.1532
H 2.7617 -3.2753 -1.3340
H 1.0784 -3.6205 -1.7754
H 2.2782 -2.3124 1.4024
H 1.9095 -0.6116 1.2002
H 3.2633 -1.3294 0.3043
H -2.4434 -1.7814 1.8483